# Conformers (computed, gas phase, atoms numbered as in the SMILES, hydrogens last, ±0.1 kcal/mol)

## C(=N\c1ccccc1)/Oc1ccoc1

| conformer | shape | energy above the lowest (kcal/mol) |
| --- | --- | --- |
| 1 | C1-N2-C3-C4 -50°; N2-C1-O9-C10 -2°; C1-O9-C10-C11 -180° | 0.00 |
| 2 | C1-N2-C3-C4 -93°; N2-C1-O9-C10 1°; C1-O9-C10-C11 1° | 3.07 |
| 3 | C1-N2-C3-C4 -134°; N2-C1-O9-C10 -164°; C1-O9-C10-C11 -145° | 3.79 |
| 4 | C1-N2-C3-C4 133°; N2-C1-O9-C10 169°; C1-O9-C10-C11 -53° | 4.07 |

## C(=N/c1ccccc1)/c1ccc2nc[nH]c2c1

| conformer | shape | energy above the lowest (kcal/mol) |
| --- | --- | --- |
| 1 | C1-N2-C3-C4 -108°; N2-C1-C9-C10 -164° | 0.00 |
| 2 | C1-N2-C3-C4 66°; N2-C1-C9-C10 26° | 0.93 |